Distorted molecules, computed positions (bohr) and forces (hartree/bohr, ±0.00018). Atoms in the order of the SMILES, hydrogens last

C=C(C)C[C@H](CC)CN

Energy above the relaxed shape: 0.2251 hartree

C1: at (-2.743, -4.134, -2.134); force (-0.0532, 0.0152, 0.0042)
C2: at (-0.586, -3.182, -1.204); force (0.0175, -0.0140, -0.0760)
C3: at (1.830, -3.669, -2.744); force (0.0235, -0.0465, 0.0251)
C4: at (-0.332, -1.386, 0.794); force (0.0462, 0.0100, 0.0772)
C5: at (0.915, 1.297, 0.207); force (-0.1883, 0.0052, 0.0389)
C6: at (0.829, 2.996, 2.584); force (-0.0230, -0.1163, 0.0436)
C7: at (2.519, 1.846, 4.881); force (0.0037, 0.0939, -0.0402)
C8: at (-0.638, 2.542, -2.147); force (-0.0263, 0.0191, 0.1237)
N9: at (-3.379, 2.899, -1.572); force (0.2781, -0.4042, 0.3360)
H10: at (-3.115, -5.332, -3.910); force (0.0164, 0.0193, 0.0343)
H11: at (-4.552, -3.336, -1.169); force (0.0287, -0.0232, -0.0173)
H12: at (3.498, -4.479, -1.156); force (-0.0457, 0.0176, -0.0531)
H13: at (1.282, -5.089, -4.350); force (0.0208, 0.0212, 0.0339)
H14: at (2.694, -2.011, -3.665); force (-0.0076, -0.0035, 0.0087)
H15: at (-2.034, -0.979, 1.822); force (-0.0157, -0.0002, -0.0011)
H16: at (0.866, -2.531, 2.414); force (-0.0194, 0.0319, -0.0360)
H17: at (2.642, 1.191, -0.130); force (0.1558, -0.0172, -0.0481)
H18: at (1.356, 4.710, 2.171); force (0.0350, 0.0959, -0.0248)
H19: at (-1.122, 3.125, 3.250); force (0.0013, -0.0005, 0.0006)
H20: at (1.550, 0.389, 5.589); force (-0.0288, -0.0616, 0.0281)
H21: at (4.422, 1.416, 4.283); force (0.0027, -0.0060, -0.0023)
H22: at (2.644, 3.331, 6.381); force (-0.0001, -0.0120, -0.0116)
H23: at (-0.098, 1.399, -3.504); force (0.0131, -0.0471, -0.0845)
H24: at (0.137, 4.341, -2.129); force (0.0163, 0.0361, -0.0177)
H25: at (-4.081, 3.780, -2.432); force (-0.2678, 0.3486, -0.3422)
H26: at (-4.279, 1.097, -1.582); force (0.0167, 0.0382, 0.0006)

Bond to hydrogen, length, relaxed length, force on H away from its neighbour:
C1–H10 2.174 2.042 -0.0415
C1–H11 2.200 2.046 -0.0396
C3–H12 2.441 2.063 -0.0716
C3–H13 2.213 2.056 -0.0434
C3–H14 2.084 2.061 -0.0098
C4–H15 2.030 2.065 0.0126
C4–H16 2.317 2.065 -0.0510
C5–H17 1.763 2.072 0.1629
C6–H18 1.840 2.066 0.1049
C6–H19 2.066 2.062 -0.0011
C7–H20 1.888 2.057 0.0729
C7–H21 2.041 2.063 0.0045
C7–H22 2.114 2.058 -0.0167
C8–H23 1.855 2.071 0.0947
C8–H24 1.959 2.063 0.0394
N9–H25 1.417 1.911 0.5570
N9–H26 2.014 1.912 -0.0416

CC(=O)O[C@H](CC#N)C[S@@](C)=O

Energy above the relaxed shape: 0.0115 hartree

C1: at (0.657, -3.013, 5.773); force (0.0034, 0.0109, -0.0397)
C2: at (0.320, -0.471, 4.420); force (-0.0144, -0.0542, -0.0018)
O3: at (0.331, 1.548, 5.352); force (0.0060, 0.0367, 0.0178)
O4: at (-0.228, -0.880, 1.956); force (0.0011, 0.0129, -0.0043)
C5: at (-0.521, 1.404, 0.480); force (0.0273, -0.0191, -0.0237)
C6: at (-3.090, 2.585, 0.810); force (0.0013, 0.0180, 0.0158)
C7: at (-5.156, 0.943, 0.104); force (-0.0206, -0.0264, -0.0083)
N8: at (-6.712, -0.529, -0.419); force (0.0156, 0.0178, 0.0046)
C9: at (-0.045, 0.527, -2.239); force (-0.0300, -0.0074, -0.0127)
S10: at (3.067, -0.628, -2.816); force (0.0070, -0.0036, 0.0346)
C11: at (2.896, -0.843, -6.089); force (-0.0184, 0.0013, -0.0082)
O12: at (4.693, 1.540, -2.149); force (0.0098, 0.0064, -0.0007)
H13: at (1.143, -2.705, 7.648); force (0.0054, 0.0066, 0.0340)
H14: at (-1.012, -4.182, 5.600); force (-0.0038, 0.0015, -0.0011)
H15: at (2.206, -3.993, 4.849); force (0.0005, -0.0029, -0.0014)
H16: at (0.997, 2.752, 0.908); force (-0.0072, -0.0024, 0.0071)
H17: at (-3.192, 4.365, -0.265); force (0.0006, -0.0066, 0.0043)
H18: at (-3.264, 3.034, 2.839); force (-0.0020, 0.0019, -0.0087)
H19: at (-1.377, -1.040, -2.732); force (0.0070, 0.0129, 0.0031)
H20: at (-0.336, 2.124, -3.543); force (0.0000, -0.0040, 0.0035)
H21: at (2.473, 0.980, -6.869); force (-0.0054, 0.0097, -0.0049)
H22: at (1.435, -2.226, -6.522); force (0.0017, -0.0005, -0.0048)
H23: at (4.700, -1.406, -6.763); force (0.0152, -0.0095, -0.0046)

Bond to hydrogen, length, relaxed length, force on H away from its neighbour:
C1–H13 1.961 2.049 0.0349
C1–H14 2.045 2.056 0.0023
C1–H15 2.053 2.055 0.0024
C5–H16 2.075 2.059 -0.0054
C6–H17 2.082 2.059 -0.0079
C6–H18 2.085 2.056 -0.0079
C9–H19 2.115 2.063 -0.0147
C9–H20 2.082 2.063 -0.0053
C11–H21 2.027 2.058 0.0117
C11–H22 2.058 2.058 0.0001
C11–H23 2.006 2.054 0.0179